## Computed electron affinities of radicals (isolated molecules, 298.15 K, from a machine-learned potential, ±1.9 kJ/mol)

radical,anion,electron affinity (kJ/mol)
[NH]CC1(N)CCOC1,[NH-]CC1(N)CCOC1,116
[NH]C1(CN)CCOC1,[NH-]C1(CN)CCOC1,124